## Bond dissociation enthalpy by substituent (computed, isolated molecules, 298.15 K, machine-learned potential, ±2 kJ/mol)

substituent: molecule, product, bond dissociation enthalpy (kJ/mol)
- 2-furyl: CC(=O)NCC(N)c1ccco1, CC(=O)NC[C](N)c1ccco1 + [H], 328
- H: CC(=O)NCCN, CC(=O)NC[CH]N + [H], 382
- fluoromethyl: CC(=O)NCC(N)CF, CC(=O)NC[C](N)CF + [H], 372
- propargyl: C#CCC(N)CNC(C)=O, C#CC[C](N)CNC(C)=O + [H], 384
- carboxymethyl: CC(=O)NCC(N)CC(=O)O, CC(=O)NC[C](N)CC(=O)O + [H], 388
- phenyl: CC(=O)NCC(N)c1ccccc1, CC(=O)NC[C](N)c1ccccc1 + [H], 334

- acetamido: CC(=O)NCC(=O)c1cccc(C=O)c1, CC(=O)NC[C]=O + O=Cc1c[c]ccc1, 420
- methyl: CCC(=O)c1cccc(C=O)c1, CC[C]=O + O=Cc1c[c]ccc1, 410
- methoxy: COCC(=O)c1cccc(C=O)c1, COC[C]=O + O=Cc1c[c]ccc1, 406
- phenyl: O=Cc1cccc(C(=O)Cc2ccccc2)c1, O=Cc1c[c]ccc1 + O=[C]Cc1ccccc1, 413
- bromo: O=Cc1cccc(C(=O)CBr)c1, O=Cc1c[c]ccc1 + O=[C]CBr, 405
- tert-butyl: CC(C)(C)CC(=O)c1cccc(C=O)c1, CC(C)(C)C[C]=O + O=Cc1c[c]ccc1, 404
- mercapto: O=Cc1cccc(C(=O)CS)c1, O=Cc1c[c]ccc1 + O=[C]CS, 408
- H: CC(=O)c1cccc(C=O)c1, C[C]=O + O=Cc1c[c]ccc1, 409

- bromo: CCCC(Br)CO, CCC[CH]Br + [CH2]O, 366
- 4-aminophenyl: CCCC(CO)c1ccc(N)cc1, CCC[CH]c1ccc(N)cc1 + [CH2]O, 313
- methylthio: CCCC(CO)SC, CCC[CH]SC + [CH2]O, 339
- H: CCCCCO, [CH2]CCC + [CH2]O, 360
- amino: CCCC(N)CO, CCC[CH]N + [CH2]O, 345
- isopropenyl: C=C(C)C(CO)CCC, C=C(C)[CH]CCC + [CH2]O, 309
- aminomethyl: CCCC(CN)CO, CCC[CH]CN + [CH2]O, 368
- 2-oxopropyl: CCCC(CO)CC(C)=O, CCC[CH]CC(C)=O + [CH2]O, 361